**Acidities, calculated (isolated molecules, 298.15 K, from a machine-learned potential, ±0.02 eV)**

Nc1cccnc1O

ion formed      atom  deprotonation enthalpy (eV)
Nc1cccnc1[O-]   O     15.002
[NH-]c1cccnc1O  N     15.417

CC#CCC(=O)OOC

ion formed         atom  deprotonation enthalpy (eV)
CC#C[CH-]C(=O)OOC  C     15.220

CN(C)C(O)CC=O

ion formed         atom  deprotonation enthalpy (eV)
CN(C)C(O)[CH-]C=O  C     15.166
CN(C)C([O-])CC=O   O     15.634